## Geometry, computed (isolated molecules, Å, at the energy minimum)

### C=C(/C=C\Cc1ccccc1)OC, C12H14O

Rotational constants (GHz): 1.685, 0.413, 0.377

27
C12H14O
C 0.7483 3.5319 1.2093
C 0.2525 2.2957 1.0295
C 0.7669 1.1605 1.7967
C 0.3550 -0.1156 1.8297
C -0.7733 -0.7781 1.0932
C -0.2684 -1.6471 -0.0372
C -0.5249 -3.0154 -0.0629
C -0.0628 -3.8090 -1.1099
C 0.6645 -3.2384 -2.1463
C 0.9272 -1.8710 -2.1292
C 0.4665 -1.0832 -1.0823
O -0.7249 1.9799 0.1401
C -1.2328 3.0432 -0.6423
H 0.4033 4.3944 0.6647
H 1.5289 3.6734 1.9388
H 1.6126 1.4228 2.4195
H 0.9298 -0.7808 2.4653
H -1.4632 -0.0358 0.7042
H -1.3199 -1.4093 1.7961
H -1.0927 -3.4646 0.7420
H -0.2707 -4.8700 -1.1124
H 1.0248 -3.8515 -2.9602
H 1.4939 -1.4199 -2.9320
H 0.6747 -0.0214 -1.0671
H -1.9944 2.6087 -1.2811
H -1.6760 3.8152 -0.0116
H -0.4451 3.4852 -1.2548

### COC(=O)c1nc(C(=O)O)c(S)cc1C(C)=O, C10H9NO5S

Rotational constants (GHz): 0.572, 0.327, 0.217

26
C10H9NO5S
C 2.5343 -2.8486 -0.9450
O 1.9893 -1.5402 -0.7155
C 0.7739 -1.5462 -0.1802
O 0.1489 -2.5444 0.0901
C 0.2316 -0.1774 0.0628
N 0.9367 0.8620 -0.3587
C 0.4936 2.1058 -0.1672
C 1.4266 3.1499 -0.7182
O 1.2275 4.3400 -0.6687
O 2.5178 2.6445 -1.2787
C -0.7174 2.3767 0.4909
S -1.4031 3.9476 0.8068
C -1.4449 1.2683 0.9430
C -0.9884 -0.0201 0.7326
C -1.8086 -1.1675 1.2810
C -2.7859 -1.8119 0.3425
O -1.7268 -1.4360 2.4557
H 3.5101 -2.6806 -1.3838
H 1.8948 -3.4068 -1.6226
H 2.6185 -3.3865 -0.0049
H 2.4427 1.6744 -1.1944
H -0.4044 4.6323 0.2219
H -2.3763 1.4291 1.4717
H -3.5807 -1.0957 0.1235
H -2.2998 -2.0733 -0.5944
H -3.2101 -2.6953 0.8097

### C1CC[C@@]23CCCC[C@H]2NCO[C@H]3C1, C12H21NO

Rotational constants (GHz): 1.015, 0.704, 0.516

35
C12H21NO
C -2.8640 0.0922 0.7982
C -1.7244 0.3548 1.7753
C -0.4361 -0.3245 1.3155
C -0.0098 0.1087 -0.0960
C 0.4352 1.5769 -0.1400
C 1.7158 1.8199 0.6578
C 2.8506 0.9076 0.1990
C 2.4275 -0.5586 0.1987
C 1.1669 -0.7318 -0.6282
N 0.7523 -2.1246 -0.7155
C -0.3496 -2.2389 -1.6494
O -1.4603 -1.5256 -1.1784
C -1.1860 -0.1296 -1.0606
C -2.4785 0.5256 -0.6117
H -3.0930 -0.9747 0.7902
H -3.7674 0.6164 1.1132
H -1.9898 -0.0116 2.7683
H -1.5695 1.4328 1.8751
H -0.5830 -1.4046 1.3051
H 0.3604 -0.1220 2.0313
H 0.6089 1.8545 -1.1858
H -0.3555 2.2309 0.2273
H 1.5226 1.6553 1.7200
H 2.0159 2.8641 0.5570
H 3.1430 1.1901 -0.8167
H 3.7287 1.0489 0.8304
H 2.2517 -0.9126 1.2159
H 3.2234 -1.1796 -0.2210
H 1.3827 -0.3368 -1.6398
H 1.5247 -2.7028 -1.0240
H -0.6516 -3.2798 -1.7377
H -0.0796 -1.8465 -2.6469
H -0.8983 0.2493 -2.0533
H -2.3522 1.6100 -0.6484
H -3.2617 0.2666 -1.3250

### CC(=O)c1ccc(C(N)=O)nn1, C7H7N3O2

Rotational constants (GHz): 2.826, 0.499, 0.425

19
C7H7N3O2
C -3.2709 -1.0580 -0.3109
C -2.1112 -1.4637 0.5470
O -2.1746 -2.3495 1.3724
C -0.8092 -0.7295 0.3672
C 0.3007 -1.0809 1.1418
C 1.4579 -0.3725 0.9315
C 1.4108 0.6323 -0.0364
C 2.6480 1.4470 -0.3104
N 2.4975 2.3880 -1.2600
O 3.6765 1.2328 0.3044
N 0.3254 0.9257 -0.7457
N -0.7958 0.2397 -0.5445
H -4.1276 -1.6731 -0.0567
H -3.0131 -1.1720 -1.3625
H -3.4940 -0.0030 -0.1611
H 0.2122 -1.8786 1.8637
H 2.3793 -0.5483 1.4655
H 3.2800 2.9699 -1.4912
H 1.6081 2.4935 -1.7141

### C[Si](C)(C)c1ccc(CCO)s1, C9H16OSSi

Rotational constants (GHz): 1.528, 0.348, 0.337

28
C9H16OSSi
C -2.7162 1.4242 -1.4698
Si -1.7053 -0.1437 -1.4614
C -2.8013 -1.6350 -1.2320
C -0.7360 -0.2776 -3.0496
C -0.5249 -0.0947 -0.0187
C -0.4247 -0.9786 1.0300
C 0.5722 -0.6335 1.9832
C 1.2375 0.5212 1.6660
C 2.3929 1.1465 2.3810
C 3.7280 0.6795 1.8061
O 3.9009 -0.7181 1.9302
S 0.6313 1.1667 0.1913
H -3.4121 1.4401 -2.3099
H -2.0728 2.3015 -1.5513
H -3.2921 1.5196 -0.5488
H -3.3644 -1.5726 -0.3003
H -2.2197 -2.5574 -1.2167
H -3.5190 -1.7081 -2.0506
H -0.1468 -1.1948 -3.0713
H -0.0482 0.5622 -3.1591
H -1.4007 -0.2806 -3.9151
H -1.0560 -1.8511 1.1197
H 0.7856 -1.2029 2.8766
H 2.3473 0.8680 3.4343
H 2.3395 2.2348 2.3201
H 4.5476 1.1351 2.3581
H 3.8051 0.9896 0.7594
H 3.1524 -1.1403 1.4987

### O=C(OC[SiH3])OCc1ccccc1, C9H12O3Si

Rotational constants (GHz): 1.535, 0.285, 0.280

25
C9H12O3Si
O 0.8320 -0.8876 -1.4975
C 1.3151 -0.5856 -0.4381
O 2.3573 0.2298 -0.2624
C 2.9127 0.7542 -1.4845
Si 4.3164 1.9116 -1.0035
O 0.9217 -1.0061 0.7618
C -0.2529 -1.8479 0.7538
C -1.5105 -1.0318 0.7534
C -1.9934 -0.5023 1.9497
C -3.1488 0.2682 1.9635
C -3.8334 0.5125 0.7771
C -3.3584 -0.0134 -0.4190
C -2.1991 -0.7819 -0.4322
H 3.2606 -0.0693 -2.1092
H 2.1342 1.2732 -2.0449
H 3.7860 3.0458 -0.2275
H 4.9356 2.4066 -2.2481
H 5.3156 1.1812 -0.2050
H -0.1647 -2.4260 1.6692
H -0.2076 -2.5086 -0.1080
H -1.4607 -0.6976 2.8715
H -3.5169 0.6736 2.8953
H -4.7352 1.1083 0.7865
H -3.8899 0.1742 -1.3412
H -1.8158 -1.1811 -1.3608